**Proton affinities (computed, isolated molecules, 298.15 K, from a machine-learned potential, ±1.8 kJ/mol)**

**CO[SiH2]C(N)=O**

| ion formed | atom | proton affinity (kJ/mol) |
| --- | --- | --- |
| CO[SiH2]C(N)=[OH+] | O | 892 |

**CO[SiH2]F**

| ion formed | atom | proton affinity (kJ/mol) |
| --- | --- | --- |
| C[OH+][SiH2]F | O | 755 |

**CO[SiH2]N(C)C**

| ion formed | atom | proton affinity (kJ/mol) |
| --- | --- | --- |
| CO[SiH2][NH+](C)C | N | 930 |
| C[OH+][SiH2]N(C)C | O | 831 |

**CO[SiH2]NC(C)=O**

| ion formed | atom | proton affinity (kJ/mol) |
| --- | --- | --- |
| CO[SiH2]NC(C)=[OH+] | O | 897 |

**CO[SiH2]OC(C)=O**

| ion formed | atom | proton affinity (kJ/mol) |
| --- | --- | --- |
| CO[SiH2]OC(C)=[OH+] | O | 846 |
| CO[SiH2][OH+]C(C)=O | O | 754 |

**CO[SiH2]OCC#N**

| ion formed | atom | proton affinity (kJ/mol) |
| --- | --- | --- |
| C[OH+][SiH2]OCC#N | O | 798 |
| CO[SiH2]OCC#[NH+] | N | 775 |
| CO[SiH2][OH+]CC#N | O | 746 |